## Calculated torsional profiles (gas phase, the rest relaxed at each angle, atoms numbered as in the SMILES, hydrogens last, from a machine-learned potential, ±0.1 kcal/mol)

### F[SiH2]Cc1ccccc1

{"f1_si2_c3_c4_angle_degrees": -165, "relative_energy_kcal_per_mol": 0.3}
{"f1_si2_c3_c4_angle_degrees": -150, "relative_energy_kcal_per_mol": 1.1}
{"f1_si2_c3_c4_angle_degrees": -135, "relative_energy_kcal_per_mol": 1.9}
{"f1_si2_c3_c4_angle_degrees": -120, "relative_energy_kcal_per_mol": 2.3}
{"f1_si2_c3_c4_angle_degrees": -105, "relative_energy_kcal_per_mol": 2.1}
{"f1_si2_c3_c4_angle_degrees": -90, "relative_energy_kcal_per_mol": 1.4}
{"f1_si2_c3_c4_angle_degrees": -75, "relative_energy_kcal_per_mol": 0.8}
{"f1_si2_c3_c4_angle_degrees": -60, "relative_energy_kcal_per_mol": 0.6}
{"f1_si2_c3_c4_angle_degrees": -45, "relative_energy_kcal_per_mol": 1.1}
{"f1_si2_c3_c4_angle_degrees": -30, "relative_energy_kcal_per_mol": 2.0}
{"f1_si2_c3_c4_angle_degrees": -15, "relative_energy_kcal_per_mol": 2.9}
{"f1_si2_c3_c4_angle_degrees": 0, "relative_energy_kcal_per_mol": 3.3}
{"f1_si2_c3_c4_angle_degrees": 15, "relative_energy_kcal_per_mol": 2.9}
{"f1_si2_c3_c4_angle_degrees": 30, "relative_energy_kcal_per_mol": 2.0}
{"f1_si2_c3_c4_angle_degrees": 45, "relative_energy_kcal_per_mol": 1.1}
{"f1_si2_c3_c4_angle_degrees": 60, "relative_energy_kcal_per_mol": 0.6}
{"f1_si2_c3_c4_angle_degrees": 75, "relative_energy_kcal_per_mol": 0.8}
{"f1_si2_c3_c4_angle_degrees": 90, "relative_energy_kcal_per_mol": 1.4}
{"f1_si2_c3_c4_angle_degrees": 105, "relative_energy_kcal_per_mol": 2.1}
{"f1_si2_c3_c4_angle_degrees": 120, "relative_energy_kcal_per_mol": 2.3}
{"f1_si2_c3_c4_angle_degrees": 135, "relative_energy_kcal_per_mol": 1.9}
{"f1_si2_c3_c4_angle_degrees": 150, "relative_energy_kcal_per_mol": 1.1}
{"f1_si2_c3_c4_angle_degrees": 165, "relative_energy_kcal_per_mol": 0.3}
{"f1_si2_c3_c4_angle_degrees": 180, "relative_energy_kcal_per_mol": 0.0}

### C#C[C@@H](Cl)CO

{"c2_c3_c5_o6_angle_degrees": -165, "relative_energy_kcal_per_mol": 3.4}
{"c2_c3_c5_o6_angle_degrees": -150, "relative_energy_kcal_per_mol": 5.2}
{"c2_c3_c5_o6_angle_degrees": -135, "relative_energy_kcal_per_mol": 7.0}
{"c2_c3_c5_o6_angle_degrees": -120, "relative_energy_kcal_per_mol": 7.3}
{"c2_c3_c5_o6_angle_degrees": -105, "relative_energy_kcal_per_mol": 5.9}
{"c2_c3_c5_o6_angle_degrees": -90, "relative_energy_kcal_per_mol": 3.6}
{"c2_c3_c5_o6_angle_degrees": -75, "relative_energy_kcal_per_mol": 1.6}
{"c2_c3_c5_o6_angle_degrees": -60, "relative_energy_kcal_per_mol": 0.8}
{"c2_c3_c5_o6_angle_degrees": -45, "relative_energy_kcal_per_mol": 1.5}
{"c2_c3_c5_o6_angle_degrees": -30, "relative_energy_kcal_per_mol": 3.4}
{"c2_c3_c5_o6_angle_degrees": -15, "relative_energy_kcal_per_mol": 5.4}
{"c2_c3_c5_o6_angle_degrees": 0, "relative_energy_kcal_per_mol": 6.2}
{"c2_c3_c5_o6_angle_degrees": 15, "relative_energy_kcal_per_mol": 5.1}
{"c2_c3_c5_o6_angle_degrees": 30, "relative_energy_kcal_per_mol": 2.9}
{"c2_c3_c5_o6_angle_degrees": 45, "relative_energy_kcal_per_mol": 0.9}
{"c2_c3_c5_o6_angle_degrees": 60, "relative_energy_kcal_per_mol": 0.0}
{"c2_c3_c5_o6_angle_degrees": 75, "relative_energy_kcal_per_mol": 0.6}
{"c2_c3_c5_o6_angle_degrees": 90, "relative_energy_kcal_per_mol": 2.3}
{"c2_c3_c5_o6_angle_degrees": 105, "relative_energy_kcal_per_mol": 4.4}
{"c2_c3_c5_o6_angle_degrees": 120, "relative_energy_kcal_per_mol": 5.6}
{"c2_c3_c5_o6_angle_degrees": 135, "relative_energy_kcal_per_mol": 5.4}
{"c2_c3_c5_o6_angle_degrees": 150, "relative_energy_kcal_per_mol": 4.1}
{"c2_c3_c5_o6_angle_degrees": 165, "relative_energy_kcal_per_mol": 2.9}
{"c2_c3_c5_o6_angle_degrees": 180, "relative_energy_kcal_per_mol": 2.5}

### CS(=O)(=O)/C=C/P

{"c1_s2_c5_c6_angle_degrees": -165, "relative_energy_kcal_per_mol": 3.3}
{"c1_s2_c5_c6_angle_degrees": -150, "relative_energy_kcal_per_mol": 1.8}
{"c1_s2_c5_c6_angle_degrees": -135, "relative_energy_kcal_per_mol": 0.6}
{"c1_s2_c5_c6_angle_degrees": -120, "relative_energy_kcal_per_mol": 0.0}
{"c1_s2_c5_c6_angle_degrees": -105, "relative_energy_kcal_per_mol": 0.0}
{"c1_s2_c5_c6_angle_degrees": -90, "relative_energy_kcal_per_mol": 0.6}
{"c1_s2_c5_c6_angle_degrees": -75, "relative_energy_kcal_per_mol": 1.6}
{"c1_s2_c5_c6_angle_degrees": -60, "relative_energy_kcal_per_mol": 2.6}
{"c1_s2_c5_c6_angle_degrees": -45, "relative_energy_kcal_per_mol": 3.2}
{"c1_s2_c5_c6_angle_degrees": -30, "relative_energy_kcal_per_mol": 3.2}
{"c1_s2_c5_c6_angle_degrees": -15, "relative_energy_kcal_per_mol": 3.0}
{"c1_s2_c5_c6_angle_degrees": 0, "relative_energy_kcal_per_mol": 2.9}
{"c1_s2_c5_c6_angle_degrees": 15, "relative_energy_kcal_per_mol": 3.0}
{"c1_s2_c5_c6_angle_degrees": 30, "relative_energy_kcal_per_mol": 3.2}
{"c1_s2_c5_c6_angle_degrees": 45, "relative_energy_kcal_per_mol": 3.2}
{"c1_s2_c5_c6_angle_degrees": 60, "relative_energy_kcal_per_mol": 2.6}
{"c1_s2_c5_c6_angle_degrees": 75, "relative_energy_kcal_per_mol": 1.6}
{"c1_s2_c5_c6_angle_degrees": 90, "relative_energy_kcal_per_mol": 0.6}
{"c1_s2_c5_c6_angle_degrees": 105, "relative_energy_kcal_per_mol": 0.0}
{"c1_s2_c5_c6_angle_degrees": 120, "relative_energy_kcal_per_mol": 0.0}
{"c1_s2_c5_c6_angle_degrees": 135, "relative_energy_kcal_per_mol": 0.6}
{"c1_s2_c5_c6_angle_degrees": 150, "relative_energy_kcal_per_mol": 1.8}
{"c1_s2_c5_c6_angle_degrees": 165, "relative_energy_kcal_per_mol": 3.3}
{"c1_s2_c5_c6_angle_degrees": 180, "relative_energy_kcal_per_mol": 4.0}

### NCC1CCCC1

{"n1_c2_c3_c4_angle_degrees": -165, "relative_energy_kcal_per_mol": 0.4}
{"n1_c2_c3_c4_angle_degrees": -150, "relative_energy_kcal_per_mol": 1.7}
{"n1_c2_c3_c4_angle_degrees": -135, "relative_energy_kcal_per_mol": 3.1}
{"n1_c2_c3_c4_angle_degrees": -120, "relative_energy_kcal_per_mol": 3.7}
{"n1_c2_c3_c4_angle_degrees": -105, "relative_energy_kcal_per_mol": 3.2}
{"n1_c2_c3_c4_angle_degrees": -90, "relative_energy_kcal_per_mol": 1.9}
{"n1_c2_c3_c4_angle_degrees": -75, "relative_energy_kcal_per_mol": 0.7}
{"n1_c2_c3_c4_angle_degrees": -60, "relative_energy_kcal_per_mol": 0.4}
{"n1_c2_c3_c4_angle_degrees": -45, "relative_energy_kcal_per_mol": 1.1}
{"n1_c2_c3_c4_angle_degrees": -30, "relative_energy_kcal_per_mol": 2.5}
{"n1_c2_c3_c4_angle_degrees": -15, "relative_energy_kcal_per_mol": 4.2}
{"n1_c2_c3_c4_angle_degrees": 0, "relative_energy_kcal_per_mol": 5.1}
{"n1_c2_c3_c4_angle_degrees": 15, "relative_energy_kcal_per_mol": 4.2}
{"n1_c2_c3_c4_angle_degrees": 30, "relative_energy_kcal_per_mol": 2.5}
{"n1_c2_c3_c4_angle_degrees": 45, "relative_energy_kcal_per_mol": 1.1}
{"n1_c2_c3_c4_angle_degrees": 60, "relative_energy_kcal_per_mol": 0.4}
{"n1_c2_c3_c4_angle_degrees": 75, "relative_energy_kcal_per_mol": 0.7}
{"n1_c2_c3_c4_angle_degrees": 90, "relative_energy_kcal_per_mol": 1.9}
{"n1_c2_c3_c4_angle_degrees": 105, "relative_energy_kcal_per_mol": 3.2}
{"n1_c2_c3_c4_angle_degrees": 120, "relative_energy_kcal_per_mol": 3.7}
{"n1_c2_c3_c4_angle_degrees": 135, "relative_energy_kcal_per_mol": 3.1}
{"n1_c2_c3_c4_angle_degrees": 150, "relative_energy_kcal_per_mol": 1.7}
{"n1_c2_c3_c4_angle_degrees": 165, "relative_energy_kcal_per_mol": 0.4}
{"n1_c2_c3_c4_angle_degrees": 180, "relative_energy_kcal_per_mol": 0.0}

### C#Cc1ccc(C(=C)C)o1

{"c5_c6_c7_c8_angle_degrees": -165, "relative_energy_kcal_per_mol": 0.3}
{"c5_c6_c7_c8_angle_degrees": -150, "relative_energy_kcal_per_mol": 1.3}
{"c5_c6_c7_c8_angle_degrees": -135, "relative_energy_kcal_per_mol": 2.7}
{"c5_c6_c7_c8_angle_degrees": -120, "relative_energy_kcal_per_mol": 4.5}
{"c5_c6_c7_c8_angle_degrees": -105, "relative_energy_kcal_per_mol": 5.8}
{"c5_c6_c7_c8_angle_degrees": -90, "relative_energy_kcal_per_mol": 5.6}
{"c5_c6_c7_c8_angle_degrees": -75, "relative_energy_kcal_per_mol": 4.6}
{"c5_c6_c7_c8_angle_degrees": -60, "relative_energy_kcal_per_mol": 3.4}
{"c5_c6_c7_c8_angle_degrees": -45, "relative_energy_kcal_per_mol": 2.4}
{"c5_c6_c7_c8_angle_degrees": -30, "relative_energy_kcal_per_mol": 1.7}
{"c5_c6_c7_c8_angle_degrees": -15, "relative_energy_kcal_per_mol": 1.5}
{"c5_c6_c7_c8_angle_degrees": 0, "relative_energy_kcal_per_mol": 1.4}
{"c5_c6_c7_c8_angle_degrees": 15, "relative_energy_kcal_per_mol": 1.5}
{"c5_c6_c7_c8_angle_degrees": 30, "relative_energy_kcal_per_mol": 1.7}
{"c5_c6_c7_c8_angle_degrees": 45, "relative_energy_kcal_per_mol": 2.4}
{"c5_c6_c7_c8_angle_degrees": 60, "relative_energy_kcal_per_mol": 3.4}
{"c5_c6_c7_c8_angle_degrees": 75, "relative_energy_kcal_per_mol": 4.6}
{"c5_c6_c7_c8_angle_degrees": 90, "relative_energy_kcal_per_mol": 5.6}
{"c5_c6_c7_c8_angle_degrees": 105, "relative_energy_kcal_per_mol": 5.8}
{"c5_c6_c7_c8_angle_degrees": 120, "relative_energy_kcal_per_mol": 4.5}
{"c5_c6_c7_c8_angle_degrees": 135, "relative_energy_kcal_per_mol": 2.7}
{"c5_c6_c7_c8_angle_degrees": 150, "relative_energy_kcal_per_mol": 1.3}
{"c5_c6_c7_c8_angle_degrees": 165, "relative_energy_kcal_per_mol": 0.3}
{"c5_c6_c7_c8_angle_degrees": 180, "relative_energy_kcal_per_mol": 0.0}